Conformers of COC/C=C(\O)COC (calculated, isolated molecules, atoms numbered as in the SMILES, hydrogens last, ±0.1 kcal/mol)

conformer: shape | ΔE (kcal/mol)
- 1: C1-O2-C3-C4 72°; O2-C3-C4-C5 35°; C4-C5-O6-H16 -9°; C4-C5-C7-O8 -13°; C5-C7-O8-C9 -81°; hydrogen bond O6-H···O2 1.86 Å | 0.00
- 2: C1-O2-C3-C4 -73°; O2-C3-C4-C5 -31°; C4-C5-O6-H16 5°; C4-C5-C7-O8 -10°; C5-C7-O8-C9 -83°; hydrogen bond O6-H···O2 1.87 Å | 0.27
- 3: C1-O2-C3-C4 -178°; O2-C3-C4-C5 5°; C4-C5-O6-H16 0°; C4-C5-C7-O8 13°; C5-C7-O8-C9 82°; hydrogen bond O6-H···O2 1.82 Å | 0.37
- 4: C1-O2-C3-C4 72°; O2-C3-C4-C5 34°; C4-C5-O6-H16 -7°; C4-C5-C7-O8 120°; C5-C7-O8-C9 -66°; hydrogen bond O6-H···O2 1.87 Å | 0.59
- 5: C1-O2-C3-C4 -179°; O2-C3-C4-C5 0°; C4-C5-O6-H16 0°; C4-C5-C7-O8 -121°; C5-C7-O8-C9 64°; hydrogen bond O6-H···O2 1.81 Å | 0.97